# Computed effects of one substituent (gas phase, 298.15 K, ±0.6 kcal/mol)

## Bond dissociation enthalpy

substituent	molecule	product	bond dissociation enthalpy (kcal/mol)
methoxycarbonyl	CCc1cccnc1C(=O)OC	CCc1c[c]cnc1C(=O)OC + [H]	113.1
ethyl	CCc1cccnc1CC	CCc1c[c]cnc1CC + [H]	113.1
propynyl	CC#Cc1ncccc1CC	CC#Cc1nc[c]cc1CC + [H]	113.2
cyclopropyl	CCc1cccnc1C1CC1	CCc1c[c]cnc1C1CC1 + [H]	113.4
trifluoromethyl	CCc1cccnc1C(F)(F)F	CCc1c[c]cnc1C(F)(F)F + [H]	113.5
cyanomethyl	CCc1cccnc1CC#N	CCc1c[c]cnc1CC#N + [H]	113.5
acetoxy	CCc1cccnc1OC(C)=O	CCc1c[c]cnc1OC(C)=O + [H]	114.0
methylperoxy	CCc1cccnc1OOC	CCc1c[c]cnc1OOC + [H]	114.4

## Deprotonation enthalpy

substituent	molecule	product	deprotonation enthalpy (kcal/mol)
cyano	CC(=O)c1cccc(NC(=O)CC#N)c1	CC(=O)c1cccc([N-]C(=O)CC#N)c1	331.8
hydroxy	CC(=O)c1cccc(NC(=O)CO)c1	CC(=O)c1cccc([N-]C(=O)CO)c1	333.6
trifluoromethyl	CC(=O)c1cccc(NC(=O)CC(F)(F)F)c1	CC(=O)c1cccc([N-]C(=O)CC(F)(F)F)c1	333.8
acetamido	CC(=O)NCC(=O)Nc1cccc(C(C)=O)c1	CC(=O)NCC(=O)[N-]c1cccc(C(C)=O)c1	334.0
hydroxymethyl	CC(=O)c1cccc(NC(=O)CCO)c1	CC(=O)c1cccc([N-]C(=O)CCO)c1	335.1
chloro	CC(=O)c1cccc(NC(=O)CCl)c1	CC(=O)c1cccc([N-]C(=O)CCl)c1	338.0
fluoro	CC(=O)c1cccc(NC(=O)CF)c1	CC(=O)c1cccc([N-]C(=O)CF)c1	339.4
vinyl	C=CCC(=O)Nc1cccc(C(C)=O)c1	C=CCC(=O)[N-]c1cccc(C(C)=O)c1	340.7

## Imine formation with methylamine with CN

substituent	molecule	product	reaction enthalpy (kcal/mol)
chloro	O=C(CCl)c1cccc(Br)c1	CN=C(CCl)c1cccc(Br)c1 + O	-1.7
fluoro	O=C(CF)c1cccc(Br)c1	CN=C(CF)c1cccc(Br)c1 + O	-1.3
mercapto	O=C(CS)c1cccc(Br)c1	CN=C(CS)c1cccc(Br)c1 + O	-0.8
hydroxymethyl	O=C(CCO)c1cccc(Br)c1	CN=C(CCO)c1cccc(Br)c1 + O	-0.1
methylthio	CSCC(=O)c1cccc(Br)c1	CN=C(CSC)c1cccc(Br)c1 + O	0.2
amino	NCC(=O)c1cccc(Br)c1	CN=C(CN)c1cccc(Br)c1 + O	0.5
H	CC(=O)c1cccc(Br)c1	CN=C(C)c1cccc(Br)c1 + O	1.2
methyl	CCC(=O)c1cccc(Br)c1	CCC(=NC)c1cccc(Br)c1 + O	1.4